Calculated forces (±0.009 eV/Å), one bond to hydrogen stretched or pressed. Atoms in the order of the SMILES, hydrogens last

molecule	bond	relaxed length (Å)	length (Å)	force on H, away from its neighbour (eV/Å)	energy above the relaxed shape (eV)
CC(C)[C@@](O)(C#N)Cc1ccccc1	C10–H25	1.081	0.995	3.901	0.156
CC(C)/C=C\C=N\c1ccc(Cl)cc1	C4–H22	1.086	1.196	-2.698	0.163